# Computed geometry (gas phase, Å, at the energy minimum)

## OB(O)c1nnc2nccnc2c1B(O)O, C6H6B2N4O4

Rotational constants (GHz): 0.847, 0.451, 0.313

22
OB(O)c1nnc2nccnc2c1B(O)O C6H6B2N4O4
H -0.333 2.729 -2.366
C 0.103 0.095 -0.311
N -1.010 -0.863 3.064
O 1.733 1.824 -1.113
H -1.413 0.423 4.601
O 0.616 -2.921 -2.590
C -0.306 0.239 1.027
C -1.095 0.338 3.570
N -0.403 1.486 1.581
C 0.168 -1.204 -0.779
N -0.521 -2.171 1.233
O -0.570 1.954 -1.856
H -0.880 2.487 3.300
B 0.451 1.379 -1.168
H 0.338 -3.457 -1.836
H 1.196 -0.993 -3.968
B 0.600 -1.617 -2.234
H 1.918 2.604 -1.637
C -0.791 1.517 2.827
O 0.951 -0.638 -3.110
C -0.608 -0.920 1.763
N -0.144 -2.292 -0.001

## C#CC(C)(C)CS(C)(=O)=O, C7H12O2S

Rotational constants (GHz): 1.787, 0.856, 0.755

22
C#CC(C)(C)CS(C)(=O)=O C7H12O2S
H 1.239 -0.943 -0.992
H 0.035 -2.037 -0.307
C 0.273 2.444 -0.987
C -1.804 0.012 0.455
H -2.067 0.212 -2.259
H -1.449 0.392 1.408
C -0.146 1.330 -0.793
H 2.469 0.522 2.486
O 2.284 -1.970 1.236
C -1.292 -0.483 -1.939
C 1.936 0.579 1.539
H -1.736 -1.471 -1.821
S 1.216 -1.018 1.337
H 2.626 0.770 0.723
H -2.189 -0.994 0.620
H -2.614 0.647 0.100
H 1.156 1.332 1.578
H -0.529 -0.529 -2.714
H 0.642 3.426 -1.155
C -0.694 -0.020 -0.600
O 0.213 -1.182 2.350
C 0.430 -1.019 -0.266

## N#CCO[SiH3], C2H5NOSi

Rotational constants (GHz): 9.183, 2.321, 1.974

10
N#CCO[SiH3] C2H5NOSi
H 1.861 1.149 0.329
O -0.348 0.003 0.875
H -0.745 1.389 -0.614
C -1.124 -0.543 -1.316
H 1.722 -1.218 -0.053
H 1.704 -0.371 2.219
H -2.136 0.586 0.122
N -1.118 -1.314 -2.178
Si 1.298 -0.120 0.833
C -1.113 0.439 -0.217

## c1ccc(Cc2cocc2C2CC2)cc1, C14H14O

Rotational constants (GHz): 0.999, 0.466, 0.382

29
c1ccc(Cc2cocc2C2CC2)cc1 C14H14O
H 0.348 2.738 1.000
H -0.862 1.712 -1.426
H 2.005 -2.677 -1.278
C -2.698 0.683 -1.007
C 1.430 -1.336 0.395
C -3.454 0.014 -0.049
H 2.213 3.104 -0.959
H -3.074 0.789 -2.015
H -0.243 -1.603 -1.029
C 2.198 2.040 -0.805
H 1.792 -3.526 0.318
C -0.952 1.080 0.620
C 0.209 -2.033 -0.148
C -2.961 -0.118 1.243
H -3.540 -0.639 1.994
C 1.923 -0.106 -0.253
O 3.062 1.313 -1.564
C 1.474 1.240 0.014
H 3.500 -0.704 -1.713
H -4.417 -0.404 -0.310
H -1.333 0.300 2.578
C -1.457 1.210 -0.674
C 1.563 -2.666 -0.293
C 2.879 0.013 -1.208
C 0.404 1.648 0.975
H 0.666 1.324 1.985
H 1.526 -1.353 1.474
C -1.718 0.414 1.573
H -0.484 -2.457 0.563

## C=C[C@@H](CC(C)=O)N/C=C\[Si](C)(C)C, C11H21NOSi

Rotational constants (GHz): 0.859, 0.342, 0.290

35
C=C[C@@H](CC(C)=O)N/C=C\[Si](C)(C)C C11H21NOSi
H -0.148 0.151 -0.377
H -2.516 -0.794 2.275
H -1.777 1.386 1.731
H -2.885 -2.184 -1.296
C 0.242 2.066 0.257
H 0.953 3.254 2.621
H 1.420 2.702 -3.763
C 1.614 2.456 2.308
H -0.364 2.853 0.711
C 1.507 1.593 -1.929
C -2.069 -3.717 1.466
C -1.802 -2.270 -1.208
Si -1.275 -2.270 0.590
C 2.149 2.147 -3.173
C 1.401 1.788 1.176
H -0.176 2.843 -1.705
H 0.896 -3.396 0.213
C -1.820 -0.716 1.446
H -1.783 -3.745 2.518
H 2.935 2.847 -2.889
H 0.939 -2.431 1.692
N -0.632 0.912 0.078
C 0.700 2.575 -1.107
H -1.769 -4.663 1.012
H -1.359 -1.436 -1.756
H 2.064 0.981 0.883
C -1.430 0.537 1.148
H 1.104 -1.652 0.118
H 1.290 3.487 -0.989
H 2.449 2.223 2.953
H -3.157 -3.653 1.417
H -1.493 -3.193 -1.702
C 0.589 -2.448 0.659
O 1.629 0.427 -1.616
H 2.574 1.340 -3.761